Tautomeric equilibria (calculated, isolated molecules, 298.15 K, ±1.7 to 4 kJ/mol)

tautomer A: tautomer B | ΔH (A to B) (kJ/mol) | ΔG (A to B) (kJ/mol)
CC(=O)C=C1NN=NO1: CC(=O)Cc1nnno1 | -22 | -24
C=C(O)Cc1nnno1: CC(=O)Cc1nnno1 | -44 | -45
CC(=O)C=C1N=NNO1: CC(=O)Cc1nnno1 | -130 | -130
C=C(O)C=C1NN=NO1: CC(=O)Cc1nnno1 | -104 | -106
C=C(O)Cn1cccn1: CC(=O)Cn1cccn1 | -38 | -42
CC(O)=Cn1cccn1: CC(=O)Cn1cccn1 | -10 | -14
C=C(O)N(B(O)O)C1(P(C)C)NCCC2(S(C)(=O)=O)CNCNC12: CC(=O)N(B(O)O)C1(P(C)C)NCCC2(S(C)(=O)=O)CNCNC12 | -109 | -113
C=C(O)N(C#N)c1nc(C(C)C=C(O)OCP(C)C)c[nH]1: CC(=O)N(C#N)c1ncc(C(C)CC(=O)OCP(C)C)[nH]1 | -207 | -205
CC(=O)N(C#N)c1nc(C(C)C=C(O)OCP(C)C)c[nH]1: CC(=O)N(C#N)c1ncc(C(C)CC(=O)OCP(C)C)[nH]1 | -107 | -107
C=C(O)N(C#N)c1ncc(C(C)C=C(O)OCP(C)C)[nH]1: CC(=O)N(C#N)c1ncc(C(C)CC(=O)OCP(C)C)[nH]1 | -201 | -199
C=C(O)N(C#N)c1nc(C(C)CC(=O)OCP(C)C)c[nH]1: CC(=O)N(C#N)c1ncc(C(C)CC(=O)OCP(C)C)[nH]1 | -94 | -91